# Conformers (calculated, isolated molecules, atoms numbered as in the SMILES, hydrogens last, ±0.4 kJ/mol)

## C#CC(=O)OB(OC=O)c1cnccn1

conformer  shape                                                                                       energy above the lowest (kJ/mol)
1          C2-C3-O5-B6 134°; C3-O5-B6-O7 156°; O5-B6-O7-C8 -7°; B6-O7-C8-O9 178°; O5-B6-C10-C11 168°   0.0
2          C2-C3-O5-B6 -156°; C3-O5-B6-O7 22°; O5-B6-O7-C8 27°; B6-O7-C8-O9 24°; O5-B6-C10-C11 4°      2.7
3          C2-C3-O5-B6 -158°; C3-O5-B6-O7 25°; O5-B6-O7-C8 24°; B6-O7-C8-O9 28°; O5-B6-C10-C11 -174°   3.5
4          C2-C3-O5-B6 142°; C3-O5-B6-O7 155°; O5-B6-O7-C8 -24°; B6-O7-C8-O9 -29°; O5-B6-C10-C11 167°  4.3

## O=C(OO)[C@@H]1CCC[C@@H]1O

conformer  shape                                                                                                                                    energy above the lowest (kJ/mol)
1          O1-C2-O3-O4 -1°; C2-O3-O4-H11 1°; O1-C2-C5-C6 99°; C8-C9-O10-H20 -166°; hydrogen bond O4-H···O1 1.84 Å; hydrogen bond O10-H···O1 2.02 Å  0.0
2          O1-C2-O3-O4 0°; C2-O3-O4-H11 0°; O1-C2-C5-C6 -18°; C8-C9-O10-H20 173°; hydrogen bond O4-H···O1 1.84 Å                                    4.9
3          O1-C2-O3-O4 0°; C2-O3-O4-H11 -1°; O1-C2-C5-C6 177°; C8-C9-O10-H20 71°; hydrogen bond O4-H···O1 1.83 Å                                    11.6
4          O1-C2-O3-O4 1°; C2-O3-O4-H11 1°; O1-C2-C5-C6 42°; C8-C9-O10-H20 55°; hydrogen bond O4-H···O1 1.83 Å                                      12.8
5          O1-C2-O3-O4 -1°; C2-O3-O4-H11 -1°; O1-C2-C5-C6 -153°; C8-C9-O10-H20 -172°; hydrogen bond O4-H···O1 1.83 Å                                15.0

## O=C(OO)[C@@H]1CCC[C@H]1O

conformer  shape                                                                                                                                   energy above the lowest (kJ/mol)
1          O1-C2-O3-O4 1°; C2-O3-O4-H11 0°; O1-C2-C5-C6 142°; C8-C9-O10-H20 179°; hydrogen bond O4-H···O1 1.84 Å; hydrogen bond O10-H···O1 2.30 Å  0.0
2          O1-C2-O3-O4 1°; C2-O3-O4-H11 -2°; O1-C2-C5-C6 17°; C8-C9-O10-H20 180°; hydrogen bond O4-H···O1 1.84 Å                                   1.4
3          O1-C2-O3-O4 2°; C2-O3-O4-H11 -2°; O1-C2-C5-C6 28°; C8-C9-O10-H20 -179°; hydrogen bond O4-H···O1 1.84 Å                                  3.3
4          O1-C2-O3-O4 1°; C2-O3-O4-H11 -1°; O1-C2-C5-C6 -98°; C8-C9-O10-H20 -65°; hydrogen bond O4-H···O1 1.83 Å                                  7.5

## C[C@@H](O)C(=O)CN(C)C

conformer  shape                                                                                                     energy above the lowest (kJ/mol)
1          C1-C2-O3-H14 118°; C1-C2-C4-O5 -118°; C2-C4-C6-N7 40°; C4-C6-N7-C8 -166°; hydrogen bond O3-H···O5 1.99 Å  0.0
2          C1-C2-O3-H14 74°; C1-C2-C4-O5 62°; C2-C4-C6-N7 55°; C4-C6-N7-C8 72°; hydrogen bond O3-H···N7 2.01 Å       2.2
3          C1-C2-O3-H14 127°; C1-C2-C4-O5 -124°; C2-C4-C6-N7 170°; C4-C6-N7-C8 69°; hydrogen bond O3-H···O5 1.98 Å   8.1
4          C1-C2-O3-H14 168°; C1-C2-C4-O5 4°; C2-C4-C6-N7 55°; C4-C6-N7-C8 -166°; hydrogen bond O3-H···N7 1.92 Å     8.5
5          C1-C2-O3-H14 131°; C1-C2-C4-O5 -127°; C2-C4-C6-N7 167°; C4-C6-N7-C8 73°; hydrogen bond O3-H···O5 1.98 Å   9.1